## Interaction energies, computed (isolated molecules, molecules kept rigid in the shapes that they have in contact, zero with the same shapes far apart, from a machine-learned potential, ±0.1 kcal/mol)

### hydrosulfide, [SH-] and cyclopentadiene, C1=CCC=C1, S···C

{"distance_angstrom": 2.94, "interaction_energy_kcal_per_mol": -5.3}
{"distance_angstrom": 3.14, "interaction_energy_kcal_per_mol": -7.2}
{"distance_angstrom": 3.34, "interaction_energy_kcal_per_mol": -7.7}
{"distance_angstrom": 3.54, "interaction_energy_kcal_per_mol": -7.4}
{"distance_angstrom": 3.74, "interaction_energy_kcal_per_mol": -6.8}
{"distance_angstrom": 4.04, "interaction_energy_kcal_per_mol": -5.8}
{"distance_angstrom": 4.34, "interaction_energy_kcal_per_mol": -4.8}
{"distance_angstrom": 4.84, "interaction_energy_kcal_per_mol": -3.5}
{"distance_angstrom": 5.34, "interaction_energy_kcal_per_mol": -2.7}
{"distance_angstrom": 6.34, "interaction_energy_kcal_per_mol": -1.6}
{"distance_angstrom": 7.34, "interaction_energy_kcal_per_mol": -1.1}
{"distance_angstrom": 9.34, "interaction_energy_kcal_per_mol": -0.6}

### OCS and methylamine, CN, H···N

{"distance_angstrom": 1.44, "interaction_energy_kcal_per_mol": -3.5}
{"distance_angstrom": 1.64, "interaction_energy_kcal_per_mol": -9.0}
{"distance_angstrom": 1.84, "interaction_energy_kcal_per_mol": -10.2}
{"distance_angstrom": 2.04, "interaction_energy_kcal_per_mol": -9.6}
{"distance_angstrom": 2.24, "interaction_energy_kcal_per_mol": -8.3}
{"distance_angstrom": 2.54, "interaction_energy_kcal_per_mol": -6.2}
{"distance_angstrom": 2.84, "interaction_energy_kcal_per_mol": -4.5}
{"distance_angstrom": 3.34, "interaction_energy_kcal_per_mol": -2.6}
{"distance_angstrom": 3.84, "interaction_energy_kcal_per_mol": -1.5}
{"distance_angstrom": 4.84, "interaction_energy_kcal_per_mol": -0.6}
{"distance_angstrom": 5.84, "interaction_energy_kcal_per_mol": -0.3}
{"distance_angstrom": 7.84, "interaction_energy_kcal_per_mol": -0.1}

### [C-]#[N+]COC and fluoromethane, CF, N···C

{"distance_angstrom": 3.02, "interaction_energy_kcal_per_mol": -1.5}
{"distance_angstrom": 3.22, "interaction_energy_kcal_per_mol": -3.2}
{"distance_angstrom": 3.42, "interaction_energy_kcal_per_mol": -3.6}
{"distance_angstrom": 3.62, "interaction_energy_kcal_per_mol": -3.4}
{"distance_angstrom": 3.82, "interaction_energy_kcal_per_mol": -3.0}
{"distance_angstrom": 4.12, "interaction_energy_kcal_per_mol": -2.3}
{"distance_angstrom": 4.42, "interaction_energy_kcal_per_mol": -1.7}
{"distance_angstrom": 4.92, "interaction_energy_kcal_per_mol": -1.1}
{"distance_angstrom": 5.42, "interaction_energy_kcal_per_mol": -0.7}
{"distance_angstrom": 6.42, "interaction_energy_kcal_per_mol": -0.3}
{"distance_angstrom": 7.42, "interaction_energy_kcal_per_mol": -0.2}
{"distance_angstrom": 9.42, "interaction_energy_kcal_per_mol": -0.1}

### C[C@@H](O)C1CC1 and chloroform, ClC(Cl)Cl, O···H

{"distance_angstrom": 1.67, "interaction_energy_kcal_per_mol": -2.4}
{"distance_angstrom": 1.87, "interaction_energy_kcal_per_mol": -5.4}
{"distance_angstrom": 2.07, "interaction_energy_kcal_per_mol": -6.1}
{"distance_angstrom": 2.27, "interaction_energy_kcal_per_mol": -5.7}
{"distance_angstrom": 2.47, "interaction_energy_kcal_per_mol": -5.0}
{"distance_angstrom": 2.77, "interaction_energy_kcal_per_mol": -3.8}
{"distance_angstrom": 3.07, "interaction_energy_kcal_per_mol": -2.8}
{"distance_angstrom": 3.57, "interaction_energy_kcal_per_mol": -1.7}
{"distance_angstrom": 4.07, "interaction_energy_kcal_per_mol": -1.1}
{"distance_angstrom": 5.07, "interaction_energy_kcal_per_mol": -0.5}
{"distance_angstrom": 6.07, "interaction_energy_kcal_per_mol": -0.3}
{"distance_angstrom": 8.07, "interaction_energy_kcal_per_mol": -0.1}